Electron affinities of radicals, calculated (isolated molecules, 298.15 K, from a machine-learned potential, ±0.6 kcal/mol)

radical	anion	electron affinity (kcal/mol)
[O]Cc1ccc2cccc(C(F)(F)F)c2c1	[O-]Cc1ccc2cccc(C(F)(F)F)c2c1	55.6
[O]c1ccc2cccc([N+](=O)[O-])c2c1	O=[N+]([O-])c1cccc2ccc([O-])cc12	68.9